## Dissociation curves (calculated, gas phase, molecules kept rigid in the shapes that they have in contact, zero with the same shapes far apart, ±0.1 kcal/mol)

### C=C/C=N/CCl and ethane (CC), Cl···C

distance (Å): interaction energy (kcal/mol)
- 3.54: -1.9
- 3.74: -2.5
- 3.94: -2.7
- 4.14: -2.6
- 4.34: -2.4
- 4.64: -2.0
- 4.94: -1.7
- 5.44: -1.2
- 5.94: -0.8
- 6.94: -0.4
- 7.94: -0.2
- 9.94: 0.0

### tetrahydrofuran (C1CCOC1) and c1cnc[nH]1, O···H

- 1.47: -2.4
- 1.67: -7.2
- 1.87: -8.2
- 2.07: -7.7
- 2.27: -6.6
- 2.57: -5.0
- 2.87: -3.7
- 3.37: -2.3
- 3.87: -1.5
- 4.87: -0.7
- 5.87: -0.4
- 7.87: -0.2

### O=C[C@@H](Cl)CO and fluoroform (FC(F)F), O···C

- 2.67: -1.5
- 2.87: -4.0
- 3.07: -4.5
- 3.27: -4.3
- 3.47: -3.7
- 3.77: -2.8
- 4.07: -2.1
- 4.57: -1.2
- 5.07: -0.8
- 6.07: -0.3
- 7.07: -0.2
- 9.07: 0.0

### C#CCBr and hydrogen cyanide (C#N), Br···C

- 3.17: -1.9
- 3.37: -3.1
- 3.57: -3.4
- 3.77: -3.2
- 3.97: -2.9
- 4.27: -2.3
- 4.57: -1.8
- 5.07: -1.2
- 5.57: -0.8
- 6.57: -0.4
- 7.57: -0.2
- 9.57: -0.1

### CNC(=O)CF and thiophene (c1ccsc1), N···S

- 3.42: -2.6
- 3.62: -4.4
- 3.82: -4.8
- 4.02: -4.5
- 4.22: -4.0
- 4.52: -3.2
- 4.82: -2.4
- 5.32: -1.5
- 5.82: -0.9
- 6.82: -0.4
- 7.82: -0.2
- 9.82: -0.1

### CN(C=O)CO and acetic acid (CC(=O)O), O···H

- 1.36: -7.4
- 1.56: -14.8
- 1.76: -16.5
- 1.96: -15.6
- 2.16: -13.7
- 2.46: -10.7
- 2.76: -8.1
- 3.26: -5.1
- 3.76: -3.2
- 4.76: -1.4
- 5.76: -0.7
- 7.76: -0.2